# Enthalpies of isomers of C6H8BrNO2, computed (isolated molecules, 298.15 K, from a machine-learned potential, ±1.9 kJ/mol)

| isomer | enthalpy above the lowest of these (kJ/mol) |
| --- | --- |
| CC(=O)N/C=C\[C@@H](Br)C=O | 111.9 |
| CC(=O)N1C[C@@H](Br)CC1=O | 0.0 |
| COC(=O)[C@@H](Br)CCC#N | 88.0 |
| O=[N+]([O-])[C@@H]1CCC=C[C@H]1Br | 354.8 |
| CC(=O)[C@@H]1CC(=O)N(Br)C1 | 137.0 |
| CC(=O)CC[C@@](O)(Br)C#N | 115.2 |